**Reaction thermochemistry, computed (gas phase, 298.15 K, ±1.8 to 4 kJ/mol)**

| reaction | reaction enthalpy (kJ/mol) | ΔG (kJ/mol) |
| --- | --- | --- |
| OCS + O=NO ⇌ O=NOCS + O (water) | -14 | -10 |
| O=NOC(S)Cl + Cl (hydrogen chloride) ⇌ O=NOCS + ClCl (chlorine) | 112 | 111 |
| O=NOCc1ccc(C(F)(F)F)c([N+](=O)[O-])c1 + O (water) ⇌ O=NOCc1ccc(C(F)(F)F)cc1 + O[N+](=O)[O-] (nitric acid) | 91 | 83 |
| O=NOC(Cl)c1ccc(C(F)(F)F)cc1 + Cl (hydrogen chloride) ⇌ O=NOCc1ccc(C(F)(F)F)cc1 + ClCl (chlorine) | 124 | 122 |
| O=NOCc1ccc(C(F)(F)F)cc1[N+](=O)[O-] + O (water) ⇌ O=NOCc1ccc(C(F)(F)F)cc1 + O[N+](=O)[O-] (nitric acid) | 112 | 104 |
| O=NOCc1ccc(C(F)(F)F)c(Cl)c1 + Cl (hydrogen chloride) ⇌ O=NOCc1ccc(C(F)(F)F)cc1 + ClCl (chlorine) | 108 | 104 |
| OCc1ccc(C(F)(F)F)cc1 + O=NO ⇌ O=NOCc1ccc(C(F)(F)F)cc1 + O (water) | -21 | -14 |
| O=NOCc1ccc(C(F)(F)F)cc1Cl + Cl (hydrogen chloride) ⇌ O=NOCc1ccc(C(F)(F)F)cc1 + ClCl (chlorine) | 122 | 118 |
| Cc1ccc(CON=O)cc1 + FC(F)F (fluoroform) ⇌ O=NOCc1ccc(C(F)(F)F)cc1 + C (methane) | -20 | -9 |
| CON=O (methyl nitrite) + Cc1ccc(C(F)(F)F)cc1 ⇌ O=NOCc1ccc(C(F)(F)F)cc1 + C (methane) | -13 | 2 |
| O=NOCc1ccc(Cl)c([N+](=O)[O-])c1 + O (water) ⇌ O=NOCc1ccc(Cl)cc1 + O[N+](=O)[O-] (nitric acid) | 95 | 88 |
| OCc1ccc(Cl)cc1 + O=NO ⇌ O=NOCc1ccc(Cl)cc1 + O (water) | -23 | -17 |
| O=NOCc1ccc(Cl)cc1Cl + Cl (hydrogen chloride) ⇌ O=NOCc1ccc(Cl)cc1 + ClCl (chlorine) | 122 | 119 |
| O=NOC(Cl)c1ccc(Cl)cc1 + Cl (hydrogen chloride) ⇌ O=NOCc1ccc(Cl)cc1 + ClCl (chlorine) | 125 | 123 |
| CON=O (methyl nitrite) + Cc1ccc(Cl)cc1 ⇌ O=NOCc1ccc(Cl)cc1 + C (methane) | -15 | -1 |
| O=NOCc1ccc(Cl)cc1[N+](=O)[O-] + O (water) ⇌ O=NOCc1ccc(Cl)cc1 + O[N+](=O)[O-] (nitric acid) | 114 | 105 |
| O=NOCc1ccc(Cl)c(Cl)c1 + Cl (hydrogen chloride) ⇌ O=NOCc1ccc(Cl)cc1 + ClCl (chlorine) | 113 | 110 |